Geometry (calculated, isolated molecules, Å, at the energy minimum):

14
C4H7NO2
H -2.062 -1.231 1.139
O -0.565 -0.048 0.518
H -0.377 -2.118 -1.297
C 0.480 0.131 -0.419
C -1.294 -1.185 0.382
H -1.801 -2.989 -0.501
C -1.135 -2.143 -0.531
H 1.265 2.993 1.134
H 0.086 0.179 -1.436
C 1.229 1.419 -0.144
H 0.028 1.808 1.467
N 0.794 2.137 0.912
O 2.157 1.740 -0.860
H 1.195 -0.693 -0.364

Structure: C=COCC(N)=O

12
C5H5FO
H 0.238 -1.755 1.446
C -0.912 0.432 -0.618
C 0.478 -0.241 -0.408
C 1.594 0.671 0.015
H -0.908 1.505 -0.448
C -1.312 -0.419 0.546
H 2.529 0.157 0.305
O 1.515 1.873 0.075
H 0.810 -0.871 -1.236
H -1.393 0.191 -1.563
F -2.496 -0.522 1.129
C -0.143 -1.021 0.756

Structure: O=C[C@H]1C=C(F)C1

47
C18H25F3O
F -1.429 0.532 -3.754
C -3.177 1.575 -0.017
H -0.805 -1.854 -0.460
H 3.150 1.749 -1.078
H -2.856 2.521 0.427
H 1.556 1.815 0.781
C 1.172 -3.219 1.160
H 2.106 -0.024 -2.468
H 1.970 2.445 -2.172
C 3.156 -2.711 2.431
O -4.468 1.716 -0.601
C 0.060 0.372 -1.907
H 0.480 -0.999 3.610
H -0.247 -0.672 -2.008
C 2.084 1.798 -1.300
C -0.184 2.385 -0.369
C 0.415 -2.353 1.952
H -2.322 -1.242 0.164
C -0.641 0.084 0.489
C 1.053 -1.673 2.987
C 2.413 -1.849 3.228
C 2.529 -3.399 1.395
H 2.890 -1.313 4.037
F 0.666 0.502 -4.193
H -0.693 2.741 0.529
H 0.691 -3.762 0.355
F -0.224 2.272 -3.361
H -5.082 1.976 0.086
C -1.253 -1.307 0.372
H -1.106 0.598 1.336
C -2.245 1.159 -1.139
H 0.408 -0.024 0.762
H -0.416 3.096 -1.163
C -0.764 1.005 -0.744
H -2.624 0.224 -1.554
H 1.652 3.410 0.070
H 1.765 -0.260 -0.774
H -1.546 -3.090 1.542
H -3.203 0.820 0.773
C -1.043 -2.128 1.650
H 3.098 -4.078 0.775
C 1.569 0.399 -1.621
C 1.323 2.388 -0.120
H -2.341 1.907 -1.926
H 4.211 -2.851 2.617
C -0.235 0.932 -3.294
H -1.512 -1.614 2.493

Structure: OCC[C@]1(CCCc2ccccc2)CCCC[C@@H]1C(F)(F)F